## Electron affinities of radicals (computed, gas phase, 298.15 K, ±0.02 eV)

radical	anion	electron affinity (eV)
COC(=O)[C](N)C(=O)OCC#N	COC(=O)[C-](N)C(=O)OCC#N	2.096
COC(=O)C([NH])C(=O)OCC#N	COC(=O)C([NH-])C(=O)OCC#N	1.851
COC(=O)C(N)C(=O)O[CH]C#N	COC(=O)C(N)C(=O)O[CH-]C#N	2.024